Calculated bond dissociation enthalpies (isolated molecules, 298.15 K, machine-learned potential, ±3 kJ/mol)

O=[N+]([O-])CNc1cccc(C2CC2)c1

| bond | radicals formed | bond dissociation enthalpy (kJ/mol) |
| --- | --- | --- |
| C-N | [CH2][N+](=O)[O-] + [NH]c1cccc(C2CC2)c1 | 315.3 |
| C-N | [NH]C[N+](=O)[O-] + [c]1cccc(C2CC2)c1 | 422.9 |
| C-C | O=[N+]([O-])CNc1c[c]ccc1 + [CH]1CC1 | 469.6 |
| C-H | O=[N+]([O-])[CH]Nc1cccc(C2CC2)c1 + [H] | 342.1 |
| N-H | O=[N+]([O-])C[N]c1cccc(C2CC2)c1 + [H] | 384.9 |
| C-H | O=[N+]([O-])CNc1[c]ccc(C2CC2)c1 + [H] | 469.7 |
| C-H | O=[N+]([O-])CNc1c[c]cc(C2CC2)c1 + [H] | 467.6 |
| C-H | O=[N+]([O-])CNc1cc[c]c(C2CC2)c1 + [H] | 472.4 |
| C-H | O=[N+]([O-])CNc1cccc([C]2CC2)c1 + [H] | 405.0 |
| C-H | O=[N+]([O-])CNc1cccc(C2[CH]C2)c1 + [H] | 450.1 |
| C-H | O=[N+]([O-])CNc1[c]c(C2CC2)ccc1 + [H] | 464.2 |
| C-N | O=[N+][O-] + [CH2]Nc1cccc(C2CC2)c1 | 226.9 |

O=[N+]([O-])CNc1cccc(Cc2ccccc2)c1

| bond | radicals formed | bond dissociation enthalpy (kJ/mol) |
| --- | --- | --- |
| C-N | [CH2][N+](=O)[O-] + [NH]c1cccc(Cc2ccccc2)c1 | 320.0 |
| C-N | [NH]C[N+](=O)[O-] + [c]1cccc(Cc2ccccc2)c1 | 428.7 |
| C-C | O=[N+]([O-])CNc1c[c]ccc1 + [CH2]c1ccccc1 | 383.4 |
| C-C | [CH2]c1cccc(NC[N+](=O)[O-])c1 + [c]1ccccc1 | 381.8 |
| C-H | O=[N+]([O-])[CH]Nc1cccc(Cc2ccccc2)c1 + [H] | 346.0 |
| N-H | O=[N+]([O-])C[N]c1cccc(Cc2ccccc2)c1 + [H] | 387.2 |
| C-H | O=[N+]([O-])CNc1[c]ccc(Cc2ccccc2)c1 + [H] | 474.6 |
| C-H | O=[N+]([O-])CNc1c[c]cc(Cc2ccccc2)c1 + [H] | 471.3 |
| C-H | O=[N+]([O-])CNc1cc[c]c(Cc2ccccc2)c1 + [H] | 475.2 |
| C-H | O=[N+]([O-])CNc1cccc([CH]c2ccccc2)c1 + [H] | 346.0 |
| C-H | O=[N+]([O-])CNc1cccc(Cc2[c]cccc2)c1 + [H] | 470.8 |
| C-H | O=[N+]([O-])CNc1cccc(Cc2c[c]ccc2)c1 + [H] | 470.5 |
| C-H | O=[N+]([O-])CNc1cccc(Cc2cc[c]cc2)c1 + [H] | 472.1 |
| C-H | O=[N+]([O-])CNc1[c]c(Cc2ccccc2)ccc1 + [H] | 467.8 |
| C-N | O=[N+][O-] + [CH2]Nc1cccc(Cc2ccccc2)c1 | 232.1 |